Conformers, calculated (gas phase, atoms numbered as in the SMILES, hydrogens last, ±0.1 kcal/mol)

CC(=O)N[C@]1(C)CC[C@H]2CCO[C@@H]21

| conformer | shape | energy above the lowest (kcal/mol) |
| --- | --- | --- |
| 1 | C1-C2-N4-C5 -172°; C2-N4-C5-C6 64° | 0.00 |
| 2 | C1-C2-N4-C5 175°; C2-N4-C5-C6 147° | 3.05 |
| 3 | C1-C2-N4-C5 7°; C2-N4-C5-C6 61°; hydrogen bond N4-H···O12 2.25 Å | 4.99 |
| 4 | C1-C2-N4-C5 -169°; C2-N4-C5-C6 -53° | 5.80 |

CC(=O)N[C@]1(C)CSCCC[C@H]1OC(F)(F)F

| conformer | shape | energy above the lowest (kcal/mol) |
| --- | --- | --- |
| 1 | C1-C2-N4-C5 179°; C2-N4-C5-C6 61°; C11-C12-O13-C14 -100°; C12-O13-C14-F15 -66° | 0.00 |
| 2 | C1-C2-N4-C5 173°; C2-N4-C5-C6 -179°; C11-C12-O13-C14 -101°; C12-O13-C14-F15 -68° | 0.74 |
| 3 | C1-C2-N4-C5 -172°; C2-N4-C5-C6 60°; C11-C12-O13-C14 -98°; C12-O13-C14-F15 173° | 2.43 |
| 4 | C1-C2-N4-C5 -179°; C2-N4-C5-C6 61°; C11-C12-O13-C14 -104°; C12-O13-C14-F15 176° | 2.91 |
| 5 | C1-C2-N4-C5 -172°; C2-N4-C5-C6 58°; C11-C12-O13-C14 -101°; C12-O13-C14-F15 54° | 3.46 |

CC(=O)N[C@]1(C)CSCCC[C@@H]1OC(F)(F)F

| conformer | shape | energy above the lowest (kcal/mol) |
| --- | --- | --- |
| 1 | C1-C2-N4-C5 -172°; C2-N4-C5-C6 65°; C11-C12-O13-C14 99°; C12-O13-C14-F15 65° | 0.00 |
| 2 | C1-C2-N4-C5 -172°; C2-N4-C5-C6 -58°; C11-C12-O13-C14 98°; C12-O13-C14-F15 66° | 1.06 |
| 3 | C1-C2-N4-C5 -178°; C2-N4-C5-C6 69°; C11-C12-O13-C14 101°; C12-O13-C14-F15 -177° | 2.96 |
| 4 | C1-C2-N4-C5 -169°; C2-N4-C5-C6 64°; C11-C12-O13-C14 103°; C12-O13-C14-F15 -178° | 3.18 |
| 5 | C1-C2-N4-C5 171°; C2-N4-C5-C6 59°; C11-C12-O13-C14 96°; C12-O13-C14-F15 -176°; hydrogen bond N4-H···O13 2.07 Å | 3.19 |

CC(=O)N[C@]1(/C=C/[C@]23CCCCC[C@H]2COCC3)CCOC1

| conformer | shape | energy above the lowest (kcal/mol) |
| --- | --- | --- |
| 1 | C1-C2-N4-C5 172°; C2-N4-C5-C6 -69°; N4-C5-C6-C7 -8°; C6-C7-C8-C9 -11° | 0.00 |
| 2 | C1-C2-N4-C5 174°; C2-N4-C5-C6 175°; N4-C5-C6-C7 -21°; C6-C7-C8-C9 -105°; C7 on C8 axial; C9 on C8 equatorial; C13 on C14 axial | 0.59 |
| 3 | C1-C2-N4-C5 -174°; C2-N4-C5-C6 -61°; N4-C5-C6-C7 174°; C6-C7-C8-C9 136°; C7 on C8 equatorial; C9 on C8 axial; C13 on C14 equatorial | 0.62 |
| 4 | C1-C2-N4-C5 176°; C2-N4-C5-C6 172°; N4-C5-C6-C7 134°; C6-C7-C8-C9 -59° | 2.21 |
| 5 | C1-C2-N4-C5 172°; C2-N4-C5-C6 61°; N4-C5-C6-C7 -153°; C6-C7-C8-C9 -21° | 2.39 |